**Computed bonds broken and formed (isolated molecules, 298.15 K, bond dissociation enthalpies in kJ/mol, ±2 kJ/mol)**

CN(C)c1nc(C(C)(C)C)cs1 + hydrogen chloride, Cl -> chloromethane, CCl + CC(C)c1csc(N(C)C)n1
Broken: C-C in CN(C)c1nc(C(C)(C)C)cs1 318, Cl-H in hydrogen chloride, Cl 431
Formed: C-Cl in chloromethane, CCl 350, C-H in CC(C)c1csc(N(C)C)n1 357
ΔH = 749 - 707 = 42 kJ/mol